Enthalpies of isomers of C5H11NO4S (calculated, isolated molecules, 298.15 K, from a machine-learned potential, ±2 kJ/mol)

isomer: enthalpy above the lowest of these (kJ/mol)
- C[C@](O)([C@H]1CCO1)S(N)(=O)=O: 0.0
- CS(=O)(=O)[C@H](O)N1CCOC1: 23.9